# Bond strengths of N=C(O)CC(F)F (calculated, isolated molecules, 298.15 K, ±1.8 kJ/mol)

bond: radicals formed, bond dissociation enthalpy (kJ/mol)
- C-F: N=C(O)C[CH]F + [F] (fluorine atom), 505
- C-O: N=[C]CC(F)F + [OH] (hydroxyl radical), 452
- C-H: N=C(O)C[C](F)F + [H] (hydrogen atom), 427
- O-H: N=C([O])CC(F)F + [H] (hydrogen atom), 423
- N-H: [N]=C(O)CC(F)F + [H] (hydrogen atom), 417
- C-C: N=[C]O + [CH2]C(F)F, 402
- C-H: N=C(O)[CH]C(F)F + [H] (hydrogen atom), 401
- C-C: [CH2]C(=N)O + F[CH]F, 367